# Deprotonation enthalpies of NCc1cc(CO)nc(C(F)(F)F)c1 (calculated, isolated molecules, 298.15 K, from a machine-learned potential, ±0.6 kcal/mol)

ion formed,atom,deprotonation enthalpy (kcal/mol)
NCc1cc(C[O-])nc(C(F)(F)F)c1,O,361.9
[NH-]Cc1cc(CO)nc(C(F)(F)F)c1,N,374.1